## Bonds broken and formed (calculated, gas phase, 298.15 K, bond dissociation enthalpies in kJ/mol, ±2 kJ/mol)

C=CC1C=CC=C1 + OO -> O + C=C(O)C1C=CC=C1; broken H-C in C=CC1C=CC=C1 456, O-O in OO 210; formed H-O in O 496, C-O in C=C(O)C1C=CC=C1 461; ΔH 666 - 957 = -291 kJ/mol

CC(=O)C1C=CC=C1 + [H][H] -> O=CC1C=CC=C1 + C; broken C-C in CC(=O)C1C=CC=C1 359, H-H in [H][H] 435; formed C-H in O=CC1C=CC=C1 380, C-H in C 438; ΔH 794 - 818 = -24 kJ/mol